A distorted molecule, calculated positions (Å), displacements from the relaxed shape (Å), forces (eV/Å, ±0.009) and work on the way back, half of force times distance (eV). Atoms in the order of the SMILES, hydrogens last

# Nc1ccc(/C=C/C=C/C=C\CO)cc1

| atom | x (Å) | y (Å) | z (Å) | dx (Å) | dy (Å) | dz (Å) | Fx (eV/Å) | Fy (eV/Å) | Fz (eV/Å) | work (eV) |
| --- | --- | --- | --- | --- | --- | --- | --- | --- | --- | --- |
| N1 | -3.361 | -4.921 | 2.093 | -0.025 | 0.002 | 0.055 | 7.004 | -0.387 | -2.971 | 0.170 |
| C2 | -2.622 | -3.917 | 1.359 | -0.123 | 0.091 | -0.042 | 1.756 | -4.756 | 0.249 | 0.330 |
| C3 | -1.564 | -4.469 | 0.397 | 0.039 | -0.044 | -0.019 | -8.095 | -2.288 | 5.758 | 0.162 |
| C4 | -0.868 | -3.702 | -0.244 | -0.136 | -0.185 | -0.078 | 2.790 | 12.112 | 0.760 | 1.340 |
| C5 | -0.813 | -2.066 | 0.242 | -0.095 | 0.103 | 0.040 | -0.346 | -5.562 | -1.099 | 0.292 |
| C6 | 0.169 | -1.207 | -0.455 | -0.045 | 0.053 | 0.000 | 0.267 | -4.790 | -0.245 | 0.133 |
| C7 | 0.339 | 0.046 | -0.227 | 0.032 | -0.028 | 0.060 | 0.937 | 2.357 | -1.815 | 0.072 |
| C8 | 1.160 | 0.943 | -1.001 | -0.104 | 0.057 | -0.007 | 1.860 | -11.460 | -2.675 | 0.414 |
| C9 | 1.381 | 2.125 | -0.818 | 0.012 | -0.100 | 0.039 | 0.616 | 12.664 | 0.329 | 0.623 |
| C10 | 2.344 | 3.029 | -1.645 | 0.003 | 0.021 | -0.055 | -1.541 | -1.169 | 2.037 | 0.071 |
| C11 | 2.452 | 4.374 | -1.547 | -0.057 | 0.032 | -0.007 | 0.354 | -1.202 | 0.710 | 0.032 |
| C12 | 1.619 | 5.240 | -0.663 | -0.122 | -0.061 | 0.029 | 8.177 | 5.743 | -5.152 | 0.749 |
| O13 | 2.565 | 6.181 | 0.158 | -0.039 | 0.112 | 0.017 | 1.497 | -5.121 | 0.968 | 0.308 |
| C14 | -1.698 | -1.861 | 1.287 | -0.078 | -0.097 | 0.091 | 5.187 | 7.829 | -4.021 | 0.765 |
| C15 | -2.560 | -2.665 | 1.818 | -0.069 | -0.002 | 0.033 | -4.188 | -2.119 | 2.828 | -0.193 |
| H16 | -4.121 | -4.553 | 2.386 | 0.041 | -0.032 | -0.061 | -6.606 | 2.614 | 2.698 | 0.260 |
| H17 | -3.483 | -5.744 | 1.581 | 0.071 | -0.004 | 0.088 | -0.374 | -1.194 | -0.697 | 0.042 |
| H18 | -1.697 | -5.431 | 0.091 | -0.110 | 0.032 | -0.021 | -0.158 | -2.849 | -0.296 | 0.034 |
| H19 | -0.157 | -3.815 | -0.879 | -0.113 | 0.046 | 0.049 | 4.052 | -1.577 | -4.281 | 0.370 |
| H20 | 0.923 | -1.737 | -1.095 | 0.028 | -0.010 | 0.066 | -1.050 | 0.361 | 0.289 | 0.007 |
| H21 | -0.345 | 0.432 | 0.396 | 0.013 | -0.156 | -0.002 | -2.140 | 2.002 | 2.392 | 0.172 |
| H22 | 1.892 | 0.290 | -1.760 | -0.039 | -0.086 | -0.076 | -1.807 | 1.835 | 1.684 | 0.108 |
| H23 | 0.650 | 2.761 | -0.218 | -0.047 | 0.032 | -0.045 | 1.066 | -1.130 | -0.216 | 0.038 |
| H24 | 2.956 | 2.363 | -2.201 | -0.035 | -0.079 | 0.048 | 0.883 | 0.195 | -0.908 | 0.045 |
| H25 | 3.264 | 4.929 | -2.014 | -0.024 | 0.140 | 0.134 | -0.255 | -0.294 | -0.315 | 0.039 |
| H26 | 1.036 | 4.819 | -0.080 | 0.051 | 0.029 | 0.013 | -5.894 | -3.664 | 5.180 | 0.170 |
| H27 | 1.340 | 6.024 | -1.334 | 0.113 | -0.006 | -0.017 | -1.689 | 0.224 | -0.111 | 0.095 |
| H28 | 3.216 | 5.416 | 0.589 | 0.061 | -0.037 | -0.039 | -2.262 | 3.245 | -1.382 | 0.102 |
| H29 | -1.669 | -0.737 | 1.450 | -0.028 | -0.003 | -0.070 | -0.509 | -1.343 | 0.923 | 0.023 |
| H30 | -3.232 | -2.332 | 2.634 | -0.060 | -0.006 | 0.078 | 0.467 | -0.275 | -0.621 | 0.037 |

Sum of the work: 6.808 eV. Energy above the relaxed shape: 6.948 eV